**Computed geometry and vibrations of NC(=O)ON[C@@]1(/C=C\[C@@H]2CCCN2)C[C@@H]1S(=O)(=O)C1CCCCC1, C16H27N3O4S (isolated molecules, Å, at the energy minimum)**

51
NC(=O)ON[C@@]1(/C=C\[C@@H]2CCCN2)C[C@@H]1S(=O)(=O)C1CCCCC1
N 3.069 -1.873 1.439
C 1.919 -2.538 1.239
O 1.072 -2.826 2.059
O 1.843 -2.913 -0.077
N 0.553 -3.403 -0.454
C -0.228 -2.294 -0.962
C 0.303 -1.758 -2.249
C 1.301 -0.883 -2.394
C 2.065 -0.176 -1.316
C 2.225 1.316 -1.639
C 3.513 1.365 -2.456
C 4.386 0.361 -1.713
N 3.466 -0.684 -1.215
C -1.693 -2.494 -0.769
C -0.986 -1.455 0.065
S -1.412 0.232 -0.202
O -0.340 1.058 0.287
O -1.844 0.381 -1.565
C -2.859 0.416 0.844
C -3.624 1.687 0.461
C -2.980 2.956 1.010
C -2.803 2.862 2.521
C -1.947 1.656 2.892
C -2.541 0.361 2.341
H 3.188 -1.472 2.350
H 3.482 -1.421 0.618
H 0.149 -3.729 0.424
H -0.144 -2.186 -3.138
H 1.601 -0.641 -3.410
H 1.564 -0.301 -0.360
H 1.351 1.710 -2.153
H 2.344 1.876 -0.711
H 3.332 1.024 -3.477
H 3.954 2.358 -2.504
H 4.869 0.848 -0.863
H 5.168 -0.081 -2.328
H 3.552 -1.527 -1.765
H -2.331 -2.116 -1.556
H -2.026 -3.396 -0.274
H -0.767 -1.675 1.101
H -3.455 -0.455 0.559
H -3.733 1.734 -0.622
H -4.627 1.585 0.885
H -3.604 3.813 0.752
H -2.008 3.111 0.538
H -3.787 2.772 2.993
H -2.348 3.775 2.907
H -0.942 1.792 2.495
H -1.862 1.569 3.976
H -1.888 -0.483 2.569
H -3.489 0.161 2.848

Vibrational wavenumbers, cm⁻¹: 20, 30, 38, 55, 66, 81, 86, 110, 123, 136, 140, 156, 169, 173, 196, 227, 243, 255, 273, 288, 315, 335, 357, 360, 383, 407, 430, 451, 451, 480, 485, 492, 531, 555, 571, 596, 604, 669, 692, 701, 716, 732, 763, 766, 779, 792, 794, 825, 825, 852, 872, 885, 888, 889, 896, 928, 932, 942, 943, 955, 963, 975, 987, 998, 1026, 1032, 1040, 1057, 1061, 1067, 1086, 1094, 1109, 1113, 1116, 1123, 1141, 1142, 1168, 1175, 1187, 1193, 1222, 1236, 1250, 1265, 1272, 1298, 1310, 1312, 1325, 1326, 1335, 1339, 1345, 1351, 1356, 1358, 1363, 1375, 1378, 1389, 1394, 1395, 1403, 1429, 1459, 1481, 1485, 1489, 1492, 1495, 1499, 1502, 1511, 1516, 1524, 1651, 1705, 1796, 3011, 3024, 3027, 3030, 3044, 3048, 3050, 3052, 3062, 3078, 3079, 3091, 3099, 3103, 3109, 3111, 3118, 3124, 3132, 3134, 3168, 3189, 3232, 3288, 3424, 3538, 3692
Zero-point energy: 274.8 kcal/mol
Entropy at 298.15 K (vibrations below 60 cm^-1 counted as 60): 664.6 J/(mol K)
Rotational constants (GHz): 0.329, 0.167, 0.149